**Geometry of CCN1C[C@@H](Cc2ccccc2)CC1=O, C13H17NO, calculated (gas phase, Å, at the energy minimum)**

Rotational constants (GHz): 1.170, 0.352, 0.295

32
CCN1C[C@@H](Cc2ccccc2)CC1=O C13H17NO
N 1.59 0.58 -1.40
H -1.63 0.34 -1.73
H -3.47 -0.09 0.09
H 4.25 -0.64 0.33
H -0.37 1.88 -3.10
C -0.72 -0.63 1.97
O 2.16 2.71 -2.02
C -2.81 -0.55 0.82
C -1.05 1.13 0.19
C 0.41 -0.27 -1.34
H 3.19 0.68 0.82
C 2.93 0.07 -1.22
C -1.16 -1.72 2.71
H 3.05 -0.83 -1.83
C -3.26 -1.64 1.55
H -1.80 1.92 0.18
H 0.44 -0.93 -0.47
C -2.43 -2.23 2.50
C -1.54 -0.03 1.02
H -0.15 1.55 0.64
C 3.25 -0.23 0.23
H -2.78 -3.08 3.07
C 1.33 1.84 -1.83
H 2.55 -0.95 0.65
H -0.54 2.91 -1.67
H 3.60 0.83 -1.61
C -0.74 0.74 -1.26
H -0.51 -2.17 3.45
H -4.26 -2.03 1.38
H 0.34 -0.89 -2.24
C -0.17 1.95 -2.02
H 0.27 -0.23 2.15